**Bond dissociation enthalpy by substituent (computed, gas phase, 298.15 K, machine-learned potential, ±2 kJ/mol)**

| substituent | molecule | product | bond dissociation enthalpy (kJ/mol) |
| --- | --- | --- | --- |
| chloro | ClCSCc1ccccc1 | Cl[CH]SCc1ccccc1 + [H] | 395.5 |
| dimethylamino | CN(C)CSCc1ccccc1 | CN(C)[CH]SCc1ccccc1 + [H] | 372.0 |
| bromo | BrCSCc1ccccc1 | Br[CH]SCc1ccccc1 + [H] | 395.6 |
| nitro | O=[N+]([O-])CSCc1ccccc1 | O=[N+]([O-])[CH]SCc1ccccc1 + [H] | 381.8 |
| phenyl | c1ccc(CSCc2ccccc2)cc1 | [CH](SCc1ccccc1)c1ccccc1 + [H] | 363.8 |
| ethyl | CCCSCc1ccccc1 | CC[CH]SCc1ccccc1 + [H] | 392.8 |
| acetoxy | CC(=O)OCSCc1ccccc1 | CC(=O)O[CH]SCc1ccccc1 + [H] | 400.0 |
| acetamido | CC(=O)NCSCc1ccccc1 | CC(=O)N[CH]SCc1ccccc1 + [H] | 379.0 |
| fluoro | FCSCc1ccccc1 | F[CH]SCc1ccccc1 + [H] | 404.5 |
| benzyl | c1ccc(CCSCc2ccccc2)cc1 | [CH](Cc1ccccc1)SCc1ccccc1 + [H] | 392.5 |
| methyl | CCSCc1ccccc1 | C[CH]SCc1ccccc1 + [H] | 391.2 |
| methylsulfonyl | CS(=O)(=O)CSCc1ccccc1 | CS(=O)(=O)[CH]SCc1ccccc1 + [H] | 394.0 |
| aminomethyl | NCCSCc1ccccc1 | NC[CH]SCc1ccccc1 + [H] | 397.0 |
| methoxycarbonyl | COC(=O)CSCc1ccccc1 | COC(=O)[CH]SCc1ccccc1 + [H] | 366.3 |
| acetyl | CC(=O)CSCc1ccccc1 | CC(=O)[CH]SCc1ccccc1 + [H] | 360.3 |
| formyl | O=CCSCc1ccccc1 | O=C[CH]SCc1ccccc1 + [H] | 353.9 |
| carboxy | O=C(O)CSCc1ccccc1 | O=C(O)[CH]SCc1ccccc1 + [H] | 364.4 |
| methylthio | CSCSCc1ccccc1 | CS[CH]SCc1ccccc1 + [H] | 380.3 |
| hydroxy | OCSCc1ccccc1 | O[CH]SCc1ccccc1 + [H] | 386.8 |
| oxiranyl | c1ccc(CSCC2CO2)cc1 | [CH](SCc1ccccc1)C1CO1 + [H] | 392.1 |
| amino | NCSCc1ccccc1 | N[CH]SCc1ccccc1 + [H] | 374.7 |
| carbamoyl | NC(=O)CSCc1ccccc1 | NC(=O)[CH]SCc1ccccc1 + [H] | 377.5 |
| mercapto | SCSCc1ccccc1 | S[CH]SCc1ccccc1 + [H] | 382.3 |
| cyclopropyl | c1ccc(CSCC2CC2)cc1 | [CH](SCc1ccccc1)C1CC1 + [H] | 388.4 |
| isopropyl | CC(C)CSCc1ccccc1 | CC(C)[CH]SCc1ccccc1 + [H] | 393.9 |
| trifluoromethyl | FC(F)(F)CSCc1ccccc1 | FC(F)(F)[CH]SCc1ccccc1 + [H] | 399.3 |
| tert-butyl | CC(C)(C)CSCc1ccccc1 | CC(C)(C)[CH]SCc1ccccc1 + [H] | 391.5 |
| vinyl | C=CCSCc1ccccc1 | C=C[CH]SCc1ccccc1 + [H] | 348.5 |
| methoxy | COCSCc1ccccc1 | CO[CH]SCc1ccccc1 + [H] | 391.2 |
| cyano | N#CCSCc1ccccc1 | N#C[CH]SCc1ccccc1 + [H] | 360.4 |
| 4-aminophenyl | Nc1ccc(CSCc2ccccc2)cc1 | Nc1ccc([CH]SCc2ccccc2)cc1 + [H] | 359.6 |
| hydroxymethyl | OCCSCc1ccccc1 | OC[CH]SCc1ccccc1 + [H] | 397.6 |
| H | CSCc1ccccc1 | [CH2]SCc1ccccc1 + [H] | 394.3 |
| ethynyl | C#CCSCc1ccccc1 | C#C[CH]SCc1ccccc1 + [H] | 356.5 |